Calculated heats of reaction (gas phase, 298.15 K, machine-learned potential, ±3 kJ/mol):

| reaction | reaction enthalpy (kJ/mol) | ΔG (kJ/mol) |
| --- | --- | --- |
| CCOc1nnc(Cl)o1 + methane, C → ethane, CC + COc1nnc(Cl)o1 | 25.8 | 22.8 |
| CCOc1nnc(Cl)o1 + chlorine, ClCl → CC(Cl)Oc1nnc(Cl)o1 + hydrogen chloride, Cl | -122.0 | -118.0 |